# Bond dissociation enthalpies (calculated, isolated molecules, 298.15 K, ±0.5 kcal/mol)

## COC(=O)c1nc(N(C)C)co1

| bond | radicals formed | bond dissociation enthalpy (kcal/mol) |
| --- | --- | --- |
| C-N | C[N]c1coc(C(=O)OC)n1 + methyl radical, [CH3] | 70.6 |
| C-O | methyl radical, [CH3] + CN(C)c1coc(C([O])=O)n1 | 88.9 |
| C-H | [CH2]N(C)c1coc(C(=O)OC)n1 + hydrogen atom, [H] | 92.4 |
| C-H | [CH2]OC(=O)c1nc(N(C)C)co1 + hydrogen atom, [H] | 99.3 |
| C-O | methoxy radical, C[O] + CN(C)c1coc([C]=O)n1 | 100.2 |
| C-N | COC(=O)c1n[c]co1 + C[N]C | 104.1 |
| C-C | CO[C]=O + CN(C)c1co[c]n1 | 108.8 |
| C-H | COC(=O)c1nc(N(C)C)[c]o1 + hydrogen atom, [H] | 114.7 |

## COC(=O)c1nc(O)co1

| bond | radicals formed | bond dissociation enthalpy (kcal/mol) |
| --- | --- | --- |
| O-H | COC(=O)c1nc([O])co1 + hydrogen atom, [H] | 85.5 |
| C-O | methyl radical, [CH3] + [O]C(=O)c1nc(O)co1 | 89.5 |
| C-H | [CH2]OC(=O)c1nc(O)co1 + hydrogen atom, [H] | 99.4 |
| C-O | methoxy radical, C[O] + O=[C]c1nc(O)co1 | 100.4 |
| C-C | CO[C]=O + Oc1co[c]n1 | 109.3 |
| C-O | COC(=O)c1n[c]co1 + hydroxyl radical, [OH] | 118.2 |
| C-H | COC(=O)c1nc(O)[c]o1 + hydrogen atom, [H] | 123.4 |

## COC(=O)c1nc(OC(C)=O)co1

| bond | radicals formed | bond dissociation enthalpy (kcal/mol) |
| --- | --- | --- |
| C-O | COC(=O)c1nc([O])co1 + acetyl radical, C[C]=O | 73.8 |
| C-O | methyl radical, [CH3] + CC(=O)Oc1coc(C([O])=O)n1 | 89.6 |
| C-C | COC(=O)c1nc(O[C]=O)co1 + methyl radical, [CH3] | 96.8 |
| C-H | [CH2]C(=O)Oc1coc(C(=O)OC)n1 + hydrogen atom, [H] | 98.2 |
| C-H | [CH2]OC(=O)c1nc(OC(C)=O)co1 + hydrogen atom, [H] | 99.5 |
| C-O | methoxy radical, C[O] + CC(=O)Oc1coc([C]=O)n1 | 100.5 |
| C-O | COC(=O)c1n[c]co1 + CC([O])=O | 106.4 |
| C-C | CO[C]=O + CC(=O)Oc1co[c]n1 | 109.2 |
| C-H | COC(=O)c1nc(OC(C)=O)[c]o1 + hydrogen atom, [H] | 122.9 |

## COc1coc(Br)n1

| bond | radicals formed | bond dissociation enthalpy (kcal/mol) |
| --- | --- | --- |
| C-O | methyl radical, [CH3] + [O]c1coc(Br)n1 | 59.8 |
| C-Br | COc1co[c]n1 + bromine atom, [Br] | 84.1 |
| C-H | [CH2]Oc1coc(Br)n1 + hydrogen atom, [H] | 98.5 |
| C-O | methoxy radical, C[O] + Brc1n[c]co1 | 107.8 |
| C-H | COc1[c]oc(Br)n1 + hydrogen atom, [H] | 122.8 |

## COc1coc(C(C)=O)n1

| bond | radicals formed | bond dissociation enthalpy (kcal/mol) |
| --- | --- | --- |
| C-O | methyl radical, [CH3] + CC(=O)c1nc([O])co1 | 61.8 |
| C-C | COc1coc([C]=O)n1 + methyl radical, [CH3] | 88.7 |
| C-H | [CH2]C(=O)c1nc(OC)co1 + hydrogen atom, [H] | 95.8 |
| C-H | [CH2]Oc1coc(C(C)=O)n1 + hydrogen atom, [H] | 98.5 |
| C-C | COc1co[c]n1 + acetyl radical, C[C]=O | 103.5 |
| C-O | methoxy radical, C[O] + CC(=O)c1n[c]co1 | 107.7 |
| C-H | COc1[c]oc(C(C)=O)n1 + hydrogen atom, [H] | 122.3 |

## COc1coc(C(F)(F)F)n1

| bond | radicals formed | bond dissociation enthalpy (kcal/mol) |
| --- | --- | --- |
| C-O | methyl radical, [CH3] + [O]c1coc(C(F)(F)F)n1 | 62.5 |
| C-H | [CH2]Oc1coc(C(F)(F)F)n1 + hydrogen atom, [H] | 98.9 |
| C-O | methoxy radical, C[O] + FC(F)(F)c1n[c]co1 | 108.3 |
| C-C | COc1co[c]n1 + F[C](F)F | 111.1 |
| C-F | COc1coc([C](F)F)n1 + fluorine atom, [F] | 116.0 |
| C-H | COc1[c]oc(C(F)(F)F)n1 + hydrogen atom, [H] | 123.3 |

## COc1coc(C)n1

| bond | radicals formed | bond dissociation enthalpy (kcal/mol) |
| --- | --- | --- |
| C-O | methyl radical, [CH3] + Cc1nc([O])co1 | 58.1 |
| C-H | [CH2]c1nc(OC)co1 + hydrogen atom, [H] | 87.5 |
| C-H | [CH2]Oc1coc(C)n1 + hydrogen atom, [H] | 98.0 |
| C-O | methoxy radical, C[O] + Cc1n[c]co1 | 107.0 |
| C-C | COc1co[c]n1 + methyl radical, [CH3] | 113.5 |
| C-H | COc1[c]oc(C)n1 + hydrogen atom, [H] | 122.1 |

## COc1coc(C2CC2)n1

| bond | radicals formed | bond dissociation enthalpy (kcal/mol) |
| --- | --- | --- |
| C-O | methyl radical, [CH3] + [O]c1coc(C2CC2)n1 | 57.4 |
| C-H | [CH2]Oc1coc(C2CC2)n1 + hydrogen atom, [H] | 97.9 |
| C-H | COc1coc([C]2CC2)n1 + hydrogen atom, [H] | 98.0 |
| C-O | methoxy radical, C[O] + [c]1coc(C2CC2)n1 | 107.0 |
| C-H | COc1coc(C2[CH]C2)n1 + hydrogen atom, [H] | 110.6 |
| C-H | COc1[c]oc(C2CC2)n1 + hydrogen atom, [H] | 119.7 |
| C-C | COc1co[c]n1 + [CH]1CC1 | 122.8 |